Enthalpies of isomers (calculated, gas phase, 298.15 K, machine-learned potential, ±0.3 kcal/mol)

C11H14O3S2

isomer: relative enthalpy (kcal/mol)
C=C[C@H](OC/C=C/c1cccs1)S(C)(=O)=O: 0.0
C=C[C@H](OC/C=C\c1cccs1)S(C)(=O)=O: 2.0

C12H9N5O4

O=Cc1cccc(N(/C=N/O)c2cncc([N+](=O)[O-])n2)c1: 0.0
O=Cc1cccc(N(/C=N\O)c2cncc([N+](=O)[O-])n2)c1: 1.5

C7H10FN3O2S

CCc1nc[nH]c1/C(F)=C/S(N)(=O)=O: 3.1
CCc1nc[nH]c1/C(F)=C\S(N)(=O)=O: 0.0